Reaction energies, calculated (isolated molecules, 298.15 K, ±0.8 kcal/mol)

reaction: type | reaction enthalpy (kcal/mol)
COc1ccc(C(O)(Cl)C=CO)cc1 + hydrogen chloride, Cl = COc1ccc(C(O)C=CO)cc1 + chlorine, ClCl: reverse of the chlorination of a saturated carbon | 32.0
COc1ccc(C(O)CC(O)Cl)cc1 = COc1ccc(C(O)C=CO)cc1 + hydrogen chloride, Cl: reverse of the addition of hydrogen chloride to the C=C bond | 16.4
COc1ccc(C(O)C=CO)cc1[N+](=O)[O-] + water, O = COc1ccc(C(O)C=CO)cc1 + nitric acid, O[N+](=O)[O-]: reverse of the nitration of the aromatic ring with nitric acid | 24.1
COc1ccc(C(O)C=CO)c(Cl)c1 + hydrogen chloride, Cl = COc1ccc(C(O)C=CO)cc1 + chlorine, ClCl: reverse of the chlorination of the aromatic ring | 29.5
COc1ccc(C(O)C(Cl)CO)cc1 = COc1ccc(C(O)C=CO)cc1 + hydrogen chloride, Cl: reverse of the addition of hydrogen chloride to the C=C bond | 11.0
COc1ccc(C(O)C=CO)cc1Cl + hydrogen chloride, Cl = COc1ccc(C(O)C=CO)cc1 + chlorine, ClCl: reverse of the chlorination of the aromatic ring | 27.4
COc1ccc(C(O)C(Br)CO)cc1 = COc1ccc(C(O)C=CO)cc1 + hydrogen bromide, Br: reverse of the addition of hydrogen bromide to the C=C bond | 13.7
COc1ccc(C(O)CC(O)Br)cc1 = COc1ccc(C(O)C=CO)cc1 + hydrogen bromide, Br: reverse of the addition of hydrogen bromide to the C=C bond | 18.0
ethane, CC + Cc1cc2cccc([N+](=O)[O-])c2[nH]1 = CCc1cc2cccc([N+](=O)[O-])c2[nH]1 + methane, C: reverse of the exchange of groups with methane | -2.5
O=[N+]([O-])c1cccc2cc(CCCl)[nH]c12 + hydrogen chloride, Cl = CCc1cc2cccc([N+](=O)[O-])c2[nH]1 + chlorine, ClCl: reverse of the chlorination of a saturated carbon | 28.1
CC(Cl)c1cc2cccc([N+](=O)[O-])c2[nH]1 + hydrogen chloride, Cl = CCc1cc2cccc([N+](=O)[O-])c2[nH]1 + chlorine, ClCl: reverse of the chlorination of a saturated carbon | 29.2
CCc1[nH]c2c([N+](=O)[O-])cccc2c1Cl + hydrogen chloride, Cl = CCc1cc2cccc([N+](=O)[O-])c2[nH]1 + chlorine, ClCl: reverse of the chlorination of the aromatic ring | 27.5
CCc1cc2ccc([N+](=O)[O-])c([N+](=O)[O-])c2[nH]1 + water, O = CCc1cc2cccc([N+](=O)[O-])c2[nH]1 + nitric acid, O[N+](=O)[O-]: reverse of the nitration of the aromatic ring with nitric acid | 19.3
CCc1cc2c([N+](=O)[O-])ccc([N+](=O)[O-])c2[nH]1 + water, O = CCc1cc2cccc([N+](=O)[O-])c2[nH]1 + nitric acid, O[N+](=O)[O-]: reverse of the nitration of the aromatic ring with nitric acid | 28.9
CCc1cc2cccc(N)c2[nH]1 + 2 water, O = CCc1cc2cccc([N+](=O)[O-])c2[nH]1 + 3 hydrogen, [H][H]: reverse of the reduction of the nitro group with hydrogen | 103.6
CCc1cc2ccc(Cl)c([N+](=O)[O-])c2[nH]1 + hydrogen chloride, Cl = CCc1cc2cccc([N+](=O)[O-])c2[nH]1 + chlorine, ClCl: reverse of the chlorination of the aromatic ring | 21.3
O=S(=O)(CCl)c1onnc1Cl + hydrogen chloride, Cl = CS(=O)(=O)c1onnc1Cl + chlorine, ClCl: reverse of the chlorination of a saturated carbon | 22.0
CCS + O=CNCO = O=C(CS)NCO + methane, C: reverse of the exchange of groups with methane | -8.9
NCO + O=C(O)CS = O=C(CS)NCO + water, O: reverse of the hydrolysis of the C(=O)-N bond | -8.2
O=CNC(=O)CS + hydrogen, [H][H] = O=C(CS)NCO: reverse of the loss of hydrogen from the alcohol | -11.2
CC(=O)NCO + methanethiol, CS = O=C(CS)NCO + methane, C: reverse of the exchange of groups with methane | -3.1
O=C(CS)NC(O)Cl + hydrogen chloride, Cl = O=C(CS)NCO + chlorine, ClCl: reverse of the chlorination of a saturated carbon | 31.4
O=C(NCO)C(S)Cl + hydrogen chloride, Cl = O=C(CS)NCO + chlorine, ClCl: reverse of the chlorination of a saturated carbon | 24.5